Computed reaction thermochemistry (isolated molecules, 298.15 K, ±1.8 to 4 kJ/mol)

| reaction | type | ΔH (kJ/mol) | ΔG (kJ/mol) |
| --- | --- | --- | --- |
| CC(=O)OC1CC(S(C)(=O)=O)CCC1=O + O = CC(=O)O + CS(=O)(=O)C1CCC(=O)C(O)C1 | hydrolysis of the C(=O)-O bond | -0.1 | -6.6 |
| C=CCCF + Br = FCCCCBr | addition of hydrogen bromide to the C=C bond | -73.6 | -28.8 |
| FC(F)(F)c1ccc(C2NC2CCl)cc1 + O[N+](=O)[O-] = O=[N+]([O-])c1cc(C2NC2CCl)ccc1C(F)(F)F + O | nitration of the aromatic ring with nitric acid | -92.8 | -84.6 |
| C=C(C)CC(=N)OC + Cl = COC(=N)CC(C)(C)Cl | addition of hydrogen chloride to the C=C bond | -68.1 | -20.3 |
| OC1CCNC2CCC2C1 = C1=CC2CCC2NCC1 + O | loss of water | 47.3 | -0.2 |
| CS(=O)(=O)c1cc(C2CC2)n[nH]1 + ClCl = CS(=O)(=O)c1[nH]nc(C2CC2)c1Cl + Cl | chlorination of the aromatic ring | -107.6 | -105.0 |
| Cc1cnc(CCO)o1 + ClCl = Cc1oc(CCO)nc1Cl + Cl | chlorination of the aromatic ring | -113.3 | -111.8 |
| CC=Cc1cccc(C(=O)OC)c1 + C=CC=C = COC(=O)c1cccc(C2CC=CCC2C)c1 | Diels-Alder reaction with 1,3-butadiene | -155.8 | -90.9 |